**Geometry and vibrations, computed (isolated molecules, Å, at the energy minimum)**

**CS(=O)(=O)c1ccnc(/N=N/c2nnns2)n1, C6H5N7O2S2**

Harmonic vibrations (cm^-1): 24, 27, 48, 67, 106, 114, 132, 182, 191, 241, 279, 289, 317, 331, 370, 378, 457, 500, 532, 540, 579, 597, 654, 668, 678, 706, 738, 773, 796, 830, 878, 930, 961, 979, 993, 1006, 1015, 1064, 1110, 1176, 1207, 1240, 1246, 1260, 1306, 1353, 1386, 1391, 1452, 1460, 1464, 1468, 1550, 1598, 1610, 3065, 3171, 3189, 3196, 3233
Zero-point energy: 3.664 eV
Entropy at 298.15 K (vibrations below 60 cm^-1 counted as 60): 521.8 J/(mol K)
Rotational constants (GHz): 0.919, 0.173, 0.153

22
CS(=O)(=O)c1ccnc(/N=N/c2nnns2)n1 C6H5N7O2S2
O -2.749 1.378 2.711
S 2.858 -1.799 -3.338
N 0.587 -2.148 1.075
N -0.459 -0.191 0.199
C -0.174 -2.054 2.167
C -1.111 -1.041 2.337
H -0.030 -2.816 2.920
N 3.002 0.700 -3.099
C 2.466 -0.349 -2.535
N 3.757 -0.916 -4.439
N 1.659 -0.205 -1.390
S -2.481 1.125 1.328
C 0.416 -1.189 0.176
C -1.217 -0.144 1.287
H -1.728 -0.951 3.217
N 3.731 0.340 -4.179
C -1.668 2.515 0.619
N 1.264 -1.313 -0.971
O -3.527 0.702 0.451
H -2.424 3.296 0.583
H -1.329 2.251 -0.377
H -0.842 2.809 1.260

**CS(=O)(=O)c1ccnc(Nc2ccccn2)n1, C10H10N4O2S**

Harmonic vibrations (cm^-1): 26, 36, 57, 69, 110, 164, 178, 201, 237, 269, 269, 300, 334, 340, 411, 417, 456, 498, 524, 541, 623, 628, 645, 663, 704, 716, 756, 785, 790, 805, 853, 868, 903, 962, 976, 981, 984, 1005, 1007, 1014, 1023, 1071, 1091, 1121, 1169, 1172, 1208, 1230, 1272, 1307, 1312, 1348, 1354, 1384, 1430, 1454, 1460, 1468, 1478, 1501, 1576, 1606, 1625, 1631, 1649, 3062, 3168, 3180, 3181, 3182, 3195, 3219, 3244, 3257, 3613
Zero-point energy: 5.477 eV
Entropy at 298.15 K (vibrations below 60 cm^-1 counted as 60): 509.4 J/(mol K)
Rotational constants (GHz): 0.799, 0.262, 0.207

27
CS(=O)(=O)c1ccnc(Nc2ccccn2)n1 C10H10N4O2S
C -1.761 1.579 3.623
H 2.277 0.798 1.680
C -0.443 1.961 3.825
H -2.519 -0.374 -3.400
S -0.697 -1.615 -2.723
H -1.188 -0.300 0.860
O -1.447 -2.506 -1.893
C 0.278 0.806 1.990
C 3.054 -0.909 -1.481
H 2.166 -1.820 -3.259
C 1.569 -0.139 0.056
H -1.016 0.593 -3.470
H -1.810 0.277 -1.889
N 0.563 1.589 3.033
H 4.086 -1.046 -1.776
C -1.011 0.348 1.701
H -2.537 1.912 4.295
O -0.247 -2.027 -4.019
H -3.044 0.414 2.349
C 2.011 -1.341 -2.306
C -1.599 -0.109 -2.881
N 2.855 -0.315 -0.317
N 0.496 -0.503 -0.647
N 1.420 0.478 1.259
H -0.172 2.594 4.659
C 0.752 -1.099 -1.808
C -2.036 0.753 2.541

**CS(=O)(=O)c1cn[nH]c1Oc1nc2c([nH]1)CCNC2, C10H13N5O3S**

Harmonic vibrations (cm^-1): 22, 34, 40, 65, 96, 116, 125, 209, 219, 222, 246, 259, 273, 315, 322, 328, 340, 366, 431, 452, 482, 513, 521, 531, 573, 632, 656, 688, 693, 700, 724, 748, 762, 788, 802, 853, 875, 899, 945, 948, 976, 977, 980, 988, 1059, 1088, 1114, 1147, 1149, 1180, 1193, 1198, 1211, 1222, 1255, 1288, 1314, 1327, 1352, 1352, 1360, 1372, 1382, 1402, 1450, 1458, 1462, 1462, 1485, 1496, 1499, 1505, 1518, 1554, 1587, 1624, 1672, 3023, 3033, 3046, 3058, 3068, 3096, 3106, 3163, 3174, 3269, 3517, 3567, 3668
Zero-point energy: 6.773 eV
Entropy at 298.15 K (vibrations below 60 cm^-1 counted as 60): 547.9 J/(mol K)
Rotational constants (GHz): 0.938, 0.159, 0.141

32
CS(=O)(=O)c1cn[nH]c1Oc1nc2c([nH]1)CCNC2 C10H13N5O3S
O -0.730 0.238 0.926
C -1.796 0.793 4.547
C -2.132 -1.007 2.487
C -1.212 -0.903 1.460
H 1.569 -0.157 -4.585
H 3.017 -1.413 -2.402
H -1.583 -0.037 5.215
H 1.005 2.333 -3.563
C 2.816 1.124 -3.620
N -1.515 -3.087 1.834
N -0.865 -2.146 1.105
O -3.148 1.358 2.420
N 0.331 1.361 -0.784
H 2.229 2.812 -2.392
N 0.591 -0.850 -0.746
H 3.125 1.652 -4.520
H -0.222 -2.370 0.358
H 1.538 -1.944 -3.181
C 1.756 1.950 -2.867
S -2.954 0.263 3.324
H -0.023 2.259 -0.510
C -2.275 -2.401 2.670
C 1.141 1.041 -1.865
H -2.920 -2.903 3.370
N 2.389 -0.220 -3.995
H -0.895 1.143 4.049
C 1.281 -0.308 -1.826
H -2.275 1.607 5.086
C 0.048 0.189 -0.177
H 3.696 1.018 -2.983
O -4.065 -0.331 4.004
C 2.079 -1.062 -2.839

**CS(=O)(=O)c1cnc(C(=O)C[C@@]2(N)[C@H](B(O)O)CCC[C@H]2N)[nH]1, C12H21BN4O5S**

Harmonic vibrations (cm^-1): 21, 28, 38, 56, 61, 89, 100, 109, 144, 154, 156, 187, 200, 217, 224, 248, 271, 285, 300, 313, 320, 326, 332, 356, 373, 387, 401, 424, 441, 460, 483, 504, 505, 534, 540, 570, 578, 591, 628, 649, 679, 684, 718, 737, 784, 798, 813, 846, 866, 874, 884, 894, 911, 935, 963, 968, 976, 980, 987, 1018, 1024, 1035, 1045, 1065, 1086, 1097, 1113, 1128, 1132, 1140, 1162, 1179, 1189, 1199, 1220, 1241, 1254, 1263, 1296, 1302, 1306, 1342, 1349, 1355, 1373, 1387, 1390, 1392, 1403, 1412, 1417, 1429, 1431, 1445, 1459, 1461, 1474, 1500, 1502, 1510, 1516, 1558, 1646, 1671, 1724, 2921, 2984, 3022, 3031, 3042, 3053, 3059, 3071, 3090, 3094, 3155, 3165, 3178, 3267, 3467, 3497, 3551, 3584, 3623, 3640, 3845
Zero-point energy: 9.787 eV
Entropy at 298.15 K (vibrations below 60 cm^-1 counted as 60): 652.0 J/(mol K)
Rotational constants (GHz): 0.683, 0.103, 0.098

44
CS(=O)(=O)c1cnc(C(=O)C[C@@]2(N)[C@H](B(O)O)CCC[C@H]2N)[nH]1 C12H21BN4O5S
C -1.957 -1.450 2.206
C 3.012 5.123 0.106
C -1.439 -0.192 1.525
C -1.555 -2.751 0.075
O 5.202 3.856 0.648
H 0.819 -1.482 0.445
C -1.684 -0.234 0.023
C 0.481 -1.440 -0.586
O 1.101 -0.092 -2.476
H -0.941 -3.565 -0.335
H 0.837 -2.334 -1.104
H -1.744 -1.409 3.275
C -1.060 -1.470 -0.651
H -3.042 -1.511 2.097
O 4.360 3.850 -1.705
H -0.370 -0.064 1.708
H -1.477 1.794 -0.069
H -0.720 -1.113 -2.658
H 3.326 1.837 2.145
H 2.131 5.045 -0.525
H -2.771 -0.328 -0.134
C 1.929 0.659 -0.439
H -1.938 0.693 1.931
H -4.739 -3.850 0.318
N -1.144 0.985 -0.577
C 2.957 1.644 1.153
H -2.291 -0.996 -2.237
H 2.755 5.059 1.160
H -1.442 1.090 -1.539
H 3.550 6.046 -0.102
H -0.252 -2.691 1.814
S 4.127 3.814 -0.291
C -1.322 -2.691 1.591
O -3.912 -3.532 0.687
B -3.036 -3.196 -0.305
N 2.158 0.578 0.862
N -1.442 -1.528 -2.080
N 2.539 1.725 -0.996
C 3.205 2.368 0.008
H -1.738 -3.586 2.050
H -2.725 -3.016 -2.174
H 2.561 1.949 -1.979
C 1.131 -0.268 -1.269
O -3.440 -3.327 -1.597

**CS(=O)(=O)c1cnc(/C=C(/NO)c2ccccn2)nn1, C11H11N5O3S**

Harmonic vibrations (cm^-1): 19, 30, 37, 49, 82, 106, 116, 152, 171, 177, 202, 225, 251, 278, 297, 314, 330, 345, 369, 377, 413, 440, 462, 506, 527, 561, 576, 612, 622, 656, 669, 741, 755, 760, 781, 811, 827, 834, 868, 914, 932, 976, 979, 985, 986, 1012, 1016, 1051, 1062, 1069, 1086, 1118, 1139, 1168, 1169, 1198, 1243, 1272, 1310, 1332, 1333, 1352, 1377, 1382, 1402, 1440, 1454, 1465, 1469, 1500, 1514, 1539, 1576, 1615, 1642, 1690, 3064, 3171, 3182, 3186, 3196, 3197, 3211, 3218, 3225, 3502, 3818
Zero-point energy: 6.143 eV
Entropy at 298.15 K (vibrations below 60 cm^-1 counted as 60): 574.8 J/(mol K)
Rotational constants (GHz): 0.592, 0.161, 0.134

31
CS(=O)(=O)c1cnc(/C=C(/NO)c2ccccn2)nn1 C11H11N5O3S
H -1.698 -2.907 4.088
O 4.288 -1.020 -2.388
C 0.105 0.993 -0.602
H -3.738 -1.744 3.281
H 1.987 -0.620 -4.998
H 0.537 -1.923 3.538
H 3.736 -0.968 -5.144
H -2.631 4.231 1.383
C 2.967 -0.473 -4.554
N 1.804 0.956 -2.149
C -1.558 1.513 1.201
C 1.789 -0.366 -2.050
N -2.456 2.401 1.777
C -0.374 -1.462 3.184
H 3.193 0.580 -4.420
H -0.873 2.856 -0.243
N 0.021 -0.350 -0.504
C 0.873 -1.036 -1.241
H 0.833 -2.117 -1.216
N -2.723 -0.246 2.309
C -0.326 -0.311 2.417
H -3.274 1.900 2.110
O -2.876 3.431 0.911
C -0.791 1.852 0.142
H 0.613 0.155 2.158
O 2.508 -2.597 -3.100
C -1.525 0.248 1.981
S 3.009 -1.259 -2.980
C -2.754 -1.361 3.043
C -1.614 -2.009 3.496
N 0.947 1.655 -1.429

**CS(=O)(=O)c1cnc(CCO)cn1, C7H10N2O3S**

Harmonic vibrations (cm^-1): 19, 49, 69, 113, 162, 171, 202, 236, 275, 290, 323, 365, 407, 415, 471, 498, 532, 565, 582, 647, 658, 767, 793, 840, 878, 935, 958, 973, 975, 981, 1050, 1076, 1104, 1144, 1178, 1214, 1218, 1238, 1262, 1320, 1333, 1351, 1385, 1400, 1404, 1448, 1456, 1465, 1466, 1497, 1515, 1574, 1614, 3014, 3037, 3064, 3085, 3108, 3170, 3183, 3186, 3216, 3770
Zero-point energy: 4.816 eV
Entropy at 298.15 K (vibrations below 60 cm^-1 counted as 60): 467.5 J/(mol K)
Rotational constants (GHz): 1.966, 0.343, 0.315

23
CS(=O)(=O)c1cnc(CCO)cn1 C7H10N2O3S
O -0.016 -3.845 0.869
H 0.625 3.920 -0.093
C -0.579 1.265 0.034
N 0.494 1.271 -0.755
C 1.073 0.094 -0.949
H 1.724 -2.389 -1.608
S -1.414 2.820 0.266
H -1.934 0.151 1.279
N -0.481 -1.067 0.424
C 1.279 -2.403 -0.612
H 0.342 3.557 1.645
C 0.354 -3.605 -0.471
H -0.500 -3.061 1.150
O -1.934 3.241 -0.997
H 0.874 -4.498 -0.813
H -0.528 -3.467 -1.104
H 1.946 0.075 -1.588
O -2.286 2.646 1.390
H -0.559 4.879 0.848
C -1.069 0.116 0.632
C 0.593 -1.089 -0.368
H 2.097 -2.513 0.105
C -0.099 3.903 0.715